**Conformers, calculated (isolated molecules, atoms numbered as in the SMILES, hydrogens last, ±0.1 kcal/mol)**

CC(=O)CCO/C=C\c1ccc(N)cc1:

| conformer | shape | ΔE (kcal/mol) |
| --- | --- | --- |
| 1 | C1-C2-C4-C5 -113°; C2-C4-C5-O6 59°; C4-C5-O6-C7 74°; C5-O6-C7-C8 -152°; C7-C8-C9-C10 170° | 0.00 |
| 2 | C1-C2-C4-C5 -119°; C2-C4-C5-O6 69°; C4-C5-O6-C7 -87°; C5-O6-C7-C8 150°; C7-C8-C9-C10 -170° | 0.42 |
| 3 | C1-C2-C4-C5 45°; C2-C4-C5-O6 53°; C4-C5-O6-C7 -178°; C5-O6-C7-C8 153°; C7-C8-C9-C10 -170° | 0.99 |
| 4 | C1-C2-C4-C5 176°; C2-C4-C5-O6 178°; C4-C5-O6-C7 76°; C5-O6-C7-C8 -159°; C7-C8-C9-C10 -7° | 1.18 |
| 5 | C1-C2-C4-C5 -125°; C2-C4-C5-O6 64°; C4-C5-O6-C7 177°; C5-O6-C7-C8 167°; C7-C8-C9-C10 -179° | 1.20 |

CC(=O)CCO/C=C/c1ccco1:

| conformer | shape | ΔE (kcal/mol) |
| --- | --- | --- |
| 1 | C1-C2-C4-C5 177°; C2-C4-C5-O6 179°; C4-C5-O6-C7 180°; C5-O6-C7-C8 -1°; C7-C8-C9-C10 178° | 0.00 |
| 2 | C1-C2-C4-C5 114°; C2-C4-C5-O6 -65°; C4-C5-O6-C7 179°; C5-O6-C7-C8 -1°; C7-C8-C9-C10 179° | 0.40 |
| 3 | C1-C2-C4-C5 -120°; C2-C4-C5-O6 65°; C4-C5-O6-C7 -180°; C5-O6-C7-C8 0°; C7-C8-C9-C10 -179° | 0.41 |
| 4 | C1-C2-C4-C5 -40°; C2-C4-C5-O6 -58°; C4-C5-O6-C7 180°; C5-O6-C7-C8 -1°; C7-C8-C9-C10 180° | 1.02 |
| 5 | C1-C2-C4-C5 174°; C2-C4-C5-O6 -180°; C4-C5-O6-C7 -79°; C5-O6-C7-C8 -3°; C7-C8-C9-C10 180° | 1.29 |

CC(=O)CO/C=C/CC(=O)O:

| conformer | shape | ΔE (kcal/mol) |
| --- | --- | --- |
| 1 | C1-C2-C4-O5 -21°; C2-C4-O5-C6 -72°; C4-O5-C6-C7 2°; C6-C7-C8-C9 -109°; C7-C8-C9-O10 10° | 0.00 |
| 2 | C1-C2-C4-O5 -27°; C2-C4-O5-C6 -74°; C4-O5-C6-C7 3°; C6-C7-C8-C9 122°; C7-C8-C9-O10 4° | 0.63 |
| 3 | C1-C2-C4-O5 7°; C2-C4-O5-C6 -178°; C4-O5-C6-C7 -1°; C6-C7-C8-C9 -115°; C7-C8-C9-O10 121° | 1.14 |
| 4 | C1-C2-C4-O5 -29°; C2-C4-O5-C6 -73°; C4-O5-C6-C7 2°; C6-C7-C8-C9 -9°; C7-C8-C9-O10 -8° | 2.11 |
| 5 | C1-C2-C4-O5 -21°; C2-C4-O5-C6 -76°; C4-O5-C6-C7 152°; C6-C7-C8-C9 118°; C7-C8-C9-O10 0° | 2.12 |

CC(=O)CO/C=C\CC(=O)O:

| conformer | shape | ΔE (kcal/mol) |
| --- | --- | --- |
| 1 | C1-C2-C4-O5 -18°; C2-C4-O5-C6 -78°; C4-O5-C6-C7 157°; C6-C7-C8-C9 -106°; C7-C8-C9-O10 14° | 0.00 |
| 2 | C1-C2-C4-O5 -7°; C2-C4-O5-C6 172°; C4-O5-C6-C7 163°; C6-C7-C8-C9 -145°; C7-C8-C9-O10 -10° | 0.97 |
| 3 | C1-C2-C4-O5 5°; C2-C4-O5-C6 176°; C4-O5-C6-C7 164°; C6-C7-C8-C9 -143°; C7-C8-C9-O10 -9° | 0.97 |
| 4 | C1-C2-C4-O5 178°; C2-C4-O5-C6 72°; C4-O5-C6-C7 178°; C6-C7-C8-C9 -152°; C7-C8-C9-O10 -6° | 1.71 |

CC(=O)CO/C=C/CCO:

| conformer | shape | ΔE (kcal/mol) |
| --- | --- | --- |
| 1 | C1-C2-C4-O5 -32°; C2-C4-O5-C6 -73°; C4-O5-C6-C7 0°; C6-C7-C8-C9 -113°; C7-C8-C9-O10 64° | 0.00 |
| 2 | C1-C2-C4-O5 1°; C2-C4-O5-C6 -179°; C4-O5-C6-C7 0°; C6-C7-C8-C9 109°; C7-C8-C9-O10 -64° | 0.11 |
| 3 | C1-C2-C4-O5 -178°; C2-C4-O5-C6 -69°; C4-O5-C6-C7 -8°; C6-C7-C8-C9 -103°; C7-C8-C9-O10 61° | 0.42 |
| 4 | C1-C2-C4-O5 -25°; C2-C4-O5-C6 -70°; C4-O5-C6-C7 -1°; C6-C7-C8-C9 -109°; C7-C8-C9-O10 61° | 0.81 |
| 5 | C1-C2-C4-O5 -24°; C2-C4-O5-C6 -75°; C4-O5-C6-C7 3°; C6-C7-C8-C9 -122°; C7-C8-C9-O10 -63° | 1.07 |

CC(=O)CO/C=C\CCO:

| conformer | shape | ΔE (kcal/mol) |
| --- | --- | --- |
| 1 | C1-C2-C4-O5 176°; C2-C4-O5-C6 -81°; C4-O5-C6-C7 137°; C6-C7-C8-C9 -124°; C7-C8-C9-O10 55°; hydrogen bond O10-H···O3 2.03 Å | 0.00 |
| 2 | C1-C2-C4-O5 -180°; C2-C4-O5-C6 77°; C4-O5-C6-C7 -159°; C6-C7-C8-C9 25°; C7-C8-C9-O10 61°; hydrogen bond O10-H···O3 2.03 Å | 0.10 |
| 3 | C1-C2-C4-O5 8°; C2-C4-O5-C6 -168°; C4-O5-C6-C7 173°; C6-C7-C8-C9 -100°; C7-C8-C9-O10 62° | 0.40 |
| 4 | C1-C2-C4-O5 19°; C2-C4-O5-C6 79°; C4-O5-C6-C7 -156°; C6-C7-C8-C9 -83°; C7-C8-C9-O10 73° | 0.40 |
| 5 | C1-C2-C4-O5 22°; C2-C4-O5-C6 77°; C4-O5-C6-C7 -163°; C6-C7-C8-C9 4°; C7-C8-C9-O10 -69° | 0.53 |